**Computed conformers of CSc1cc(-c2ccccc2)no1 (gas phase, atoms numbered as in the SMILES, hydrogens last, ±0.1 kcal/mol)**

conformer,shape,relative energy (kcal/mol)
1,C1-S2-C3-C4 179°; C4-C5-C6-C7 -180°,0.00
2,C1-S2-C3-C4 -155°; C4-C5-C6-C7 -164°,0.03
3,C1-S2-C3-C4 -1°; C4-C5-C6-C7 160°,0.16